A distorted molecule, computed positions (bohr) and forces (hartree/bohr, ±0.00018). Atoms in the order of the SMILES, hydrogens last

O=C1N[C@H](Cl)[C@@H]1[C@H]1CO1

Energy above the relaxed shape: 0.0070 hartree

15
positions, forces
O 1.745 -3.934 1.069 0.0034 -0.0172 -0.0075
C 1.342 -1.760 1.440 -0.0053 0.0112 0.0065
N 0.935 -0.420 3.615 -0.0012 0.0203 0.0210
C 0.765 2.016 2.368 0.0029 0.0176 0.0199
Cl -2.159 3.621 2.786 -0.0060 -0.0001 0.0002
C 1.130 0.697 -0.120 0.0361 -0.0201 -0.0397
C -0.886 0.672 -2.103 -0.0030 -0.0014 0.0139
C -1.573 -1.618 -3.529 0.0047 0.0203 0.0104
O -3.077 -0.716 -1.448 -0.0051 -0.0068 -0.0052
H 0.784 -0.822 5.505 0.0027 -0.0018 -0.0166
H 2.164 3.497 2.872 -0.0051 -0.0172 -0.0013
H 3.022 1.098 -1.047 -0.0212 0.0000 0.0119
H -1.314 2.497 -2.855 -0.0013 0.0092 -0.0089
H -2.378 -1.273 -5.371 -0.0017 -0.0069 -0.0015
H -0.515 -3.299 -3.121 0.0001 -0.0072 -0.0030